Calculated positions (Å) and forces (kcal/mol/Å, ±0.2), a distorted molecule. Atoms in the order of the SMILES, hydrogens last

C=CO[C@@H](/C=C/NC(C)=O)B(O)O

Energy above the relaxed shape: 128.6 kcal/mol

25
positions, forces
C 1.567 -2.316 1.355 22.3 140.3 -45.5
C 1.975 -1.012 1.827 -53.6 -61.8 -211.1
O 2.037 0.279 1.016 -11.9 -67.2 74.8
C 1.893 0.244 -0.376 -48.7 -162.3 5.1
C 0.449 0.041 -0.881 -53.8 30.4 78.3
C -0.673 0.189 -0.022 134.6 -24.8 -46.4
N -1.905 0.012 -0.540 -91.0 15.4 45.6
C -2.999 0.188 0.303 38.1 -25.3 129.0
C -4.427 0.109 -0.289 129.8 -199.9 2.5
O -2.788 0.221 1.672 -32.2 5.3 -167.6
B 2.488 1.523 -0.828 7.2 -74.8 -203.7
O 2.733 1.583 -2.226 -67.7 -79.8 45.3
O 3.108 2.320 -0.138 66.9 117.2 113.9
H 1.251 -2.509 0.281 14.2 8.0 37.1
H 1.544 -3.078 2.034 -0.5 -40.1 38.0
H 1.996 -0.791 2.762 16.1 33.9 131.8
H 2.315 -0.991 -0.645 -2.3 89.1 -3.0
H 0.242 -0.095 -1.918 8.9 -1.3 -15.5
H -0.468 0.229 1.058 -22.0 5.7 -16.1
H -2.146 -0.080 -1.508 15.0 2.5 -7.1
H -4.839 0.768 0.227 -109.1 125.8 93.3
H -4.413 0.193 -1.307 -6.8 9.7 -57.8
H -4.693 -1.045 0.034 1.5 71.1 -19.3
H 3.114 2.316 -2.574 39.4 76.3 -25.7
H 3.007 2.012 0.758 5.5 6.7 24.2

Bond to hydrogen, length, relaxed length, force on H away from its neighbour:
C1–H14 1.136 1.078 -40.4
C1–H15 1.021 1.077 55.2
C2–H16 0.961 1.080 136.4
C4–H17 1.333 1.098 -82.7
C5–H18 1.066 1.085 13.5
C6–H19 1.100 1.079 -19.7
N7–H20 1.002 1.003 3.0
C9–H21 0.933 1.085 188.7
C9–H22 1.022 1.088 58.3
C9–H23 1.228 1.089 -72.2
O12–H24 0.896 0.960 89.1
O13–H25 0.953 0.962 20.0